Bond dissociation enthalpies (calculated, isolated molecules, 298.15 K, some bonds left out, from a machine-learned potential, ±3 kJ/mol)

COC(=O)c1nc2ccc(CO)cc2[nH]1:

bond: radicals formed | bond dissociation enthalpy (kJ/mol)
- C-H: COC(=O)c1nc2[c]cc(CO)cc2[nH]1 + [H] | 479.9
- C-H: COC(=O)c1nc2ccc(CO)[c]c2[nH]1 + [H] | 476.3
- C-H: COC(=O)c1nc2c[c]c(CO)cc2[nH]1 + [H] | 473.6
- C-C: CO[C]=O + OCc1ccc2n[c][nH]c2c1 | 460.7
- N-H: COC(=O)C1=Nc2ccc(CO)cc2[N]1 + [H] | 439.4
- O-H: COC(=O)c1nc2ccc(C[O])cc2[nH]1 + [H] | 437.5
- C-O: C[O] + O=[C]c1nc2ccc(CO)cc2[nH]1 | 426.0
- C-C: COC(=O)c1nc2cc[c]cc2[nH]1 + [CH2]O | 416.5
- C-H: [CH2]OC(=O)c1nc2ccc(CO)cc2[nH]1 + [H] | 415.8
- C-O: [CH3] + [O]C(=O)c1nc2ccc(CO)cc2[nH]1 | 377.5
- C-H: COC(=O)c1nc2ccc([CH]O)cc2[nH]1 + [H] | 343.5
- C-O: [CH2]c1ccc2nc(C(=O)OC)[nH]c2c1 + [OH] | 337.5

COC(=O)c1nc2ccc(N(C)C)cc2[nH]1:

- C-H: COC(=O)c1nc2[c]cc(N(C)C)cc2[nH]1 + [H] | 478.7
- C-H: COC(=O)c1nc2ccc(N(C)C)[c]c2[nH]1 + [H] | 472.6
- C-H: COC(=O)c1nc2c[c]c(N(C)C)cc2[nH]1 + [H] | 465.7
- C-C: CO[C]=O + CN(C)c1ccc2n[c][nH]c2c1 | 464.0
- C-O: C[O] + CN(C)c1ccc2nc([C]=O)[nH]c2c1 | 423.9
- C-H: [CH2]OC(=O)c1nc2ccc(N(C)C)cc2[nH]1 + [H] | 415.9
- C-N: COC(=O)c1nc2cc[c]cc2[nH]1 + C[N]C | 395.6
- N-H: COC(=O)C1=Nc2ccc(N(C)C)cc2[N]1 + [H] | 394.3
- C-H: [CH2]N(C)c1ccc2nc(C(=O)OC)[nH]c2c1 + [H] | 376.6
- C-O: [CH3] + CN(C)c1ccc2nc(C([O])=O)[nH]c2c1 | 375.7
- C-N: C[N]c1ccc2nc(C(=O)OC)[nH]c2c1 + [CH3] | 286.0

COC(=O)c1nc2ccc(NC(C)=O)cc2[nH]1:

- C-H: COC(=O)c1nc2[c]cc(NC(C)=O)cc2[nH]1 + [H] | 480.6
- C-H: COC(=O)c1nc2ccc(NC(C)=O)[c]c2[nH]1 + [H] | 478.3
- C-H: COC(=O)c1nc2c[c]c(NC(C)=O)cc2[nH]1 + [H] | 474.0
- C-N: COC(=O)c1nc2cc[c]cc2[nH]1 + CC([NH])=O | 462.9
- C-C: CO[C]=O + CC(=O)Nc1ccc2n[c][nH]c2c1 | 461.9
- N-H: COC(=O)C1=Nc2ccc(NC(C)=O)cc2[N]1 + [H] | 425.3
- C-O: C[O] + CC(=O)Nc1ccc2nc([C]=O)[nH]c2c1 | 425.3
- C-H: [CH2]OC(=O)c1nc2ccc(NC(C)=O)cc2[nH]1 + [H] | 415.8
- C-H: [CH2]C(=O)Nc1ccc2nc(C(=O)OC)[nH]c2c1 + [H] | 409.1
- N-H: COC(=O)c1nc2ccc([N]C(C)=O)cc2[nH]1 + [H] | 398.4
- C-O: [CH3] + CC(=O)Nc1ccc2nc(C([O])=O)[nH]c2c1 | 376.7
- C-C: COC(=O)c1nc2ccc(N[C]=O)cc2[nH]1 + [CH3] | 369.0
- C-N: COC(=O)c1nc2ccc([NH])cc2[nH]1 + C[C]=O | 344.1

COC(=O)c1nc2ccc(OC)cc2[nH]1:

- C-H: COC(=O)c1nc2[c]cc(OC)cc2[nH]1 + [H] | 480.1
- C-H: COC(=O)c1nc2ccc(OC)[c]c2[nH]1 + [H] | 477.0
- C-H: COC(=O)c1nc2c[c]c(OC)cc2[nH]1 + [H] | 474.9
- C-C: CO[C]=O + COc1ccc2n[c][nH]c2c1 | 464.2
- C-O: COC(=O)c1nc2cc[c]cc2[nH]1 + C[O] | 426.9
- C-O: C[O] + COc1ccc2nc([C]=O)[nH]c2c1 | 424.8
- N-H: COC(=O)C1=Nc2ccc(OC)cc2[N]1 + [H] | 417.1
- C-H: [CH2]OC(=O)c1nc2ccc(OC)cc2[nH]1 + [H] | 415.8
- C-H: [CH2]Oc1ccc2nc(C(=O)OC)[nH]c2c1 + [H] | 408.6
- C-O: [CH3] + COc1ccc2nc(C([O])=O)[nH]c2c1 | 376.6
- C-O: COC(=O)c1nc2ccc([O])cc2[nH]1 + [CH3] | 262.3

COC(=O)c1nc2ccc(S)cc2[nH]1:

- C-H: COC(=O)c1nc2[c]cc(S)cc2[nH]1 + [H] | 480.0
- C-H: COC(=O)c1nc2ccc(S)[c]c2[nH]1 + [H] | 476.8
- C-H: COC(=O)c1nc2c[c]c(S)cc2[nH]1 + [H] | 473.5
- C-C: CO[C]=O + Sc1ccc2n[c][nH]c2c1 | 462.0
- C-O: C[O] + O=[C]c1nc2ccc(S)cc2[nH]1 | 426.4
- N-H: COC(=O)C1=Nc2ccc(S)cc2[N]1 + [H] | 422.3
- C-H: [CH2]OC(=O)c1nc2ccc(S)cc2[nH]1 + [H] | 416.2
- C-O: [CH3] + [O]C(=O)c1nc2ccc(S)cc2[nH]1 | 378.2
- C-S: COC(=O)c1nc2cc[c]cc2[nH]1 + [SH] | 366.9
- S-H: COC(=O)c1nc2ccc([S])cc2[nH]1 + [H] | 331.1

COc1ccc2nc(C(=O)O)[nH]c2c1:

- C-H: COc1c[c]c2nc(C(=O)O)[nH]c2c1 + [H] | 480.6
- C-H: COc1[c]c2[nH]c(C(=O)O)nc2cc1 + [H] | 478.6
- O-H: COc1ccc2nc(C([O])=O)[nH]c2c1 + [H] | 477.4
- C-H: COc1[c]cc2nc(C(=O)O)[nH]c2c1 + [H] | 475.6
- C-O: COc1ccc2nc([C]=O)[nH]c2c1 + [OH] | 471.6
- C-C: COc1ccc2n[c][nH]c2c1 + O=[C]O | 469.5
- C-O: C[O] + O=C(O)c1nc2cc[c]cc2[nH]1 | 428.0
- N-H: COc1ccc2c(c1)[N]C(C(=O)O)=N2 + [H] | 419.8
- C-H: [CH2]Oc1ccc2nc(C(=O)O)[nH]c2c1 + [H] | 409.6
- C-O: [CH3] + [O]c1ccc2nc(C(=O)O)[nH]c2c1 | 267.7

COc1ccc2nc(C(C)(C)C)[nH]c2c1:

- C-H: COc1c[c]c2nc(C(C)(C)C)[nH]c2c1 + [H] | 478.3
- C-H: COc1[c]c2[nH]c(C(C)(C)C)nc2cc1 + [H] | 474.6
- C-H: COc1[c]cc2nc(C(C)(C)C)[nH]c2c1 + [H] | 472.9
- C-C: COc1ccc2n[c][nH]c2c1 + C[C](C)C | 443.9
- C-H: [CH2]C(C)(C)c1nc2ccc(OC)cc2[nH]1 + [H] | 425.6
- C-O: C[O] + CC(C)(C)c1nc2cc[c]cc2[nH]1 | 423.1
- C-H: [CH2]Oc1ccc2nc(C(C)(C)C)[nH]c2c1 + [H] | 406.5
- N-H: COc1ccc2c(c1)[N]C(C(C)(C)C)=N2 + [H] | 386.2
- C-C: COc1ccc2nc([C](C)C)[nH]c2c1 + [CH3] | 313.2
- C-O: [CH3] + CC(C)(C)c1nc2ccc([O])cc2[nH]1 | 252.2

COc1ccc2nc(C(F)(F)F)[nH]c2c1:

- C-H: COc1c[c]c2nc(C(F)(F)F)[nH]c2c1 + [H] | 480.9
- C-H: COc1[c]c2[nH]c(C(F)(F)F)nc2cc1 + [H] | 477.5
- C-H: COc1[c]cc2nc(C(F)(F)F)[nH]c2c1 + [H] | 474.8
- C-C: COc1ccc2n[c][nH]c2c1 + F[C](F)F | 464.3
- C-O: C[O] + FC(F)(F)c1nc2cc[c]cc2[nH]1 | 426.7
- C-H: [CH2]Oc1ccc2nc(C(F)(F)F)[nH]c2c1 + [H] | 409.0
- N-H: COc1ccc2c(c1)[N]C(C(F)(F)F)=N2 + [H] | 395.9
- C-O: [CH3] + [O]c1ccc2nc(C(F)(F)F)[nH]c2c1 | 265.5